Computed isomers (isolated molecules, 298.15 K, ±1.1 kJ/mol)

C14H23N3O4S:

isomer                                                   relative enthalpy (kJ/mol)
CCO[C@@H]1C[C@H](C)[C@@H](OC)C[C@@H]1NS(=O)(=O)c1cncnc1  0.0
CCO[C@@H]1C[C@H](C)[C@@H](OC)C[C@H]1NS(=O)(=O)c1cncnc1   2.5
CCO[C@@H]1C[C@@H](C)[C@@H](OC)C[C@H]1NS(=O)(=O)c1cncnc1  10.6
CCO[C@@H]1C[C@@H](C)[C@H](OC)C[C@H]1NS(=O)(=O)c1cncnc1   17.0

C13H15NO2:

isomer                     relative enthalpy (kJ/mol)
C=CC/C=N\OC(=O)CCc1ccccc1  0.0
C=CC/C=N/OC(=O)CCc1ccccc1  2.0

C12H19N3O:

isomer                                  relative enthalpy (kJ/mol)
CCO[C@@H]1CCC[C@@H](/C=N/c2cc[nH]n2)C1  0.0
CCO[C@@H]1CCC[C@H](/C=N/c2cc[nH]n2)C1   1.2
CCO[C@@H]1CCC[C@H](/C=N\c2cc[nH]n2)C1   14.5
CCO[C@@H]1CCC[C@@H](/C=N\c2cc[nH]n2)C1  19.0

C4H8N2OS:

isomer              relative enthalpy (kJ/mol)
O/N=C\N1CC[C@@H]1S  0.0
O/N=C/N1CC[C@@H]1S  1.9